Calculated electron affinities of radicals (isolated molecules, 298.15 K, from a machine-learned potential, ±0.5 kcal/mol)

radical: anion, electron affinity (kcal/mol)
OCCC1[N]C1CF: OCCC1[N-]C1CF, 40.5
SC1[N]C1C1CO1: SC1[N-]C1C1CO1, 43.4
SC1[N]C1c1ccco1: SC1[N-]C1c1ccco1, 45.5
C#CCC1OC1C[O]: C#CCC1OC1C[O-], 51.8
[O]CCC1NC1CF: [O-]CCC1NC1CF, 55.3
[S]C1NC1C1CO1: [S-]C1NC1C1CO1, 55.8
[S]C1NC1c1ccco1: [S-]C1NC1c1ccco1, 56.9
[C]#CCC1OC1C(C)C: [C-]#CCC1OC1C(C)C, 72.1
[C]#CCC1OC1F: [C-]#CCC1OC1F, 75.3
[C]#CCC1OC1Cl: [C-]#CCC1OC1Cl, 75.8
[C]#CC1OC1CC=C: [C-]#CC1OC1CC=C, 77.9
[C]#CCC1OC1CO: [C-]#CCC1OC1CO, 80.9